Computed bond strengths of O=Cc1cc(-c2ccccc2)ccn1 (gas phase, 298.15 K, ±0.03 eV):

bond: radicals formed, bond dissociation enthalpy (eV)
- C-H: O=[C]c1cc(-c2ccccc2)ccn1 + [H] (hydrogen atom), 4.051
- C-C: [CH]=O (formyl radical) + [c]1cc(-c2ccccc2)ccn1, 4.089
- C-H: O=Cc1cc(-c2ccccc2)c[c]n1 + [H] (hydrogen atom), 4.689
- C-H: O=Cc1cc(-c2[c]cccc2)ccn1 + [H] (hydrogen atom), 4.879
- C-H: O=Cc1cc(-c2c[c]ccc2)ccn1 + [H] (hydrogen atom), 4.895
- C-H: O=Cc1cc(-c2cc[c]cc2)ccn1 + [H] (hydrogen atom), 4.906
- C-H: O=Cc1cc(-c2ccccc2)[c]cn1 + [H] (hydrogen atom), 4.917
- C-H: O=Cc1[c]c(-c2ccccc2)ccn1 + [H] (hydrogen atom), 4.981
- C-C: O=Cc1c[c]ccn1 + [c]1ccccc1 (phenyl radical), 5.123